**Computed effects of one substituent (gas phase, 298.15 K, machine-learned potential, ±2 kJ/mol)**

**Bond dissociation enthalpy**

| substituent | molecule | product | bond dissociation enthalpy (kJ/mol) |
| --- | --- | --- | --- |
| bromo | CC(=O)NCNC(=O)NCBr | CC(=O)NC[NH] + O=[C]NCBr | 419 |
| tert-butyl | CC(=O)NCNC(=O)NCC(C)(C)C | CC(=O)NC[NH] + CC(C)(C)CN[C]=O | 409 |
| ethynyl | C#CCNC(=O)NCNC(C)=O | C#CCN[C]=O + CC(=O)NC[NH] | 410 |
| isopropyl | CC(=O)NCNC(=O)NCC(C)C | CC(=O)NC[NH] + CC(C)CN[C]=O | 408 |
| vinyl | C=CCNC(=O)NCNC(C)=O | C=CCN[C]=O + CC(=O)NC[NH] | 408 |
| chloro | CC(=O)NCNC(=O)NCCl | CC(=O)NC[NH] + O=[C]NCCl | 418 |
| hydroxy | CC(=O)NCNC(=O)NCO | CC(=O)NC[NH] + O=[C]NCO | 418 |
| ethyl | CCCNC(=O)NCNC(C)=O | CCCN[C]=O + CC(=O)NC[NH] | 407 |
| H | CNC(=O)NCNC(C)=O | CN[C]=O + CC(=O)NC[NH] | 408 |
| methoxy | COCNC(=O)NCNC(C)=O | COCN[C]=O + CC(=O)NC[NH] | 411 |
| nitro | CC(=O)NCNC(=O)NC[N+](=O)[O-] | CC(=O)NC[NH] + O=[C]NC[N+](=O)[O-] | 424 |
| dimethylamino | CC(=O)NCNC(=O)NCN(C)C | CC(=O)NC[NH] + CN(C)CN[C]=O | 408 |
| aminomethyl | CC(=O)NCNC(=O)NCCN | CC(=O)NC[NH] + NCCN[C]=O | 408 |
| cyano | CC(=O)NCNC(=O)NCC#N | CC(=O)NC[NH] + N#CCN[C]=O | 416 |
| methyl | CCNC(=O)NCNC(C)=O | CCN[C]=O + CC(=O)NC[NH] | 409 |
| benzyl | CC(=O)NCNC(=O)NCCc1ccccc1 | CC(=O)NC[NH] + O=[C]NCCc1ccccc1 | 411 |
| methylthio | CSCNC(=O)NCNC(C)=O | CSCN[C]=O + CC(=O)NC[NH] | 411 |
| acetyl | CC(=O)CNC(=O)NCNC(C)=O | CC(=O)CN[C]=O + CC(=O)NC[NH] | 410 |
| amino | CC(=O)NCNC(=O)NCN | CC(=O)NC[NH] + NCN[C]=O | 410 |
| methoxycarbonyl | COC(=O)CNC(=O)NCNC(C)=O | COC(=O)CN[C]=O + CC(=O)NC[NH] | 411 |

**Deprotonation enthalpy**

| substituent | molecule | product | deprotonation enthalpy (kJ/mol) |
| --- | --- | --- | --- |
| nitro | O=[N+]([O-])c1cccc(NCCc2ccccc2)c1 | O=[N+]([O-])c1cccc([N-]CCc2ccccc2)c1 | 1463 |
| dimethylamino | CN(C)c1cccc(NCCc2ccccc2)c1 | CN(C)c1cccc([N-]CCc2ccccc2)c1 | 1521 |
| mercapto | Sc1cccc(NCCc2ccccc2)c1 | Sc1cccc([N-]CCc2ccccc2)c1 | 1496 |
| acetyl | CC(=O)c1cccc(NCCc2ccccc2)c1 | CC(=O)c1cccc([N-]CCc2ccccc2)c1 | 1487 |
| hydroxymethyl | OCc1cccc(NCCc2ccccc2)c1 | OCc1cccc([N-]CCc2ccccc2)c1 | 1500 |
| aminomethyl | NCc1cccc(NCCc2ccccc2)c1 | NCc1cccc([N-]CCc2ccccc2)c1 | 1509 |
| amino | Nc1cccc(NCCc2ccccc2)c1 | Nc1cccc([N-]CCc2ccccc2)c1 | 1517 |
| carbamoyl | NC(=O)c1cccc(NCCc2ccccc2)c1 | NC(=O)c1cccc([N-]CCc2ccccc2)c1 | 1490 |
| formyl | O=Cc1cccc(NCCc2ccccc2)c1 | O=Cc1cccc([N-]CCc2ccccc2)c1 | 1481 |
| bromo | Brc1cccc(NCCc2ccccc2)c1 | Brc1cccc([N-]CCc2ccccc2)c1 | 1482 |
| carboxy | O=C(O)c1cccc(NCCc2ccccc2)c1 | O=C(O)c1cccc([N-]CCc2ccccc2)c1 | 1492 |
| hydroxy | Oc1cccc(NCCc2ccccc2)c1 | Oc1cccc([N-]CCc2ccccc2)c1 | 1512 |
| chloro | Clc1cccc(NCCc2ccccc2)c1 | Clc1cccc([N-]CCc2ccccc2)c1 | 1488 |
| methyl | Cc1cccc(NCCc2ccccc2)c1 | Cc1cccc([N-]CCc2ccccc2)c1 | 1517 |
| methylthio | CSc1cccc(NCCc2ccccc2)c1 | CSc1cccc([N-]CCc2ccccc2)c1 | 1502 |
| H | c1ccc(CCNc2ccccc2)cc1 | c1ccc(CC[N-]c2ccccc2)cc1 | 1513 |
| cyclopropyl | c1ccc(CCNc2cccc(C3CC3)c2)cc1 | c1ccc(CC[N-]c2cccc(C3CC3)c2)cc1 | 1514 |
| vinyl | C=Cc1cccc(NCCc2ccccc2)c1 | C=Cc1cccc([N-]CCc2ccccc2)c1 | 1505 |
| ethynyl | C#Cc1cccc(NCCc2ccccc2)c1 | C#Cc1cccc([N-]CCc2ccccc2)c1 | 1497 |
| isopropyl | CC(C)c1cccc(NCCc2ccccc2)c1 | CC(C)c1cccc([N-]CCc2ccccc2)c1 | 1512 |

| substituent | molecule | product | deprotonation enthalpy (kJ/mol) |
| --- | --- | --- | --- |
| isopropyl | CC(C)CS(=O)(=O)NCBr | CC(C)[CH-]S(=O)(=O)NCBr | 1515 |
| ethynyl | C#CCS(=O)(=O)NCBr | C#C[CH-]S(=O)(=O)NCBr | 1447 |
| methylthio | CSCS(=O)(=O)NCBr | CS[CH-]S(=O)(=O)NCBr | 1456 |
| phenyl | O=S(=O)(Cc1ccccc1)NCBr | O=S(=O)([CH-]c1ccccc1)NCBr | 1456 |
| methylsulfonyl | CS(=O)(=O)CS(=O)(=O)NCBr | CS(=O)(=O)[CH-]S(=O)(=O)NCBr | 1390 |
| carbamoyl | NC(=O)CS(=O)(=O)NCBr | NC(=O)[CH-]S(=O)(=O)NCBr | 1409 |
| acetoxy | CC(=O)OCS(=O)(=O)NCBr | CC(=O)O[CH-]S(=O)(=O)NCBr | 1500 |
| trifluoromethyl | O=S(=O)(CC(F)(F)F)NCBr | O=S(=O)([CH-]C(F)(F)F)NCBr | 1426 |
| hydroxymethyl | O=S(=O)(CCO)NCBr | O=S(=O)([CH-]CO)NCBr | 1479 |
| chloro | O=S(=O)(CCl)NCBr | O=S(=O)([CH-]Cl)NCBr | 1470 |
| carboxy | O=C(O)CS(=O)(=O)NCBr | O=C(O)[CH-]S(=O)(=O)NCBr | 1398 |
| bromo | O=S(=O)(CBr)NCBr | O=S(=O)([CH-]Br)NCBr | 1463 |
| nitro | O=[N+]([O-])CS(=O)(=O)NCBr | O=[N+]([O-])[CH-]S(=O)(=O)NCBr | 1361 |
| cyano | N#CCS(=O)(=O)NCBr | N#C[CH-]S(=O)(=O)NCBr | 1389 |
| formyl | O=CCS(=O)(=O)NCBr | O=C[CH-]S(=O)(=O)NCBr | 1379 |
| mercapto | O=S(=O)(CS)NCBr | O=S(=O)([CH-]S)NCBr | 1465 |
| dimethylamino | CN(C)CS(=O)(=O)NCBr | CN(C)[CH-]S(=O)(=O)NCBr | 1511 |
| acetyl | CC(=O)CS(=O)(=O)NCBr | CC(=O)[CH-]S(=O)(=O)NCBr | 1400 |
| aminomethyl | NCCS(=O)(=O)NCBr | NC[CH-]S(=O)(=O)NCBr | 1519 |
| methyl | CCS(=O)(=O)NCBr | C[CH-]S(=O)(=O)NCBr | 1526 |